Bond dissociation enthalpies of O=S(=O)(O)OCCc1ccccc1, computed (isolated molecules, 298.15 K, ±2 kJ/mol)

bond	radicals formed	bond dissociation enthalpy (kJ/mol)
C-C	[CH2]OS(=O)(=O)O + benzyl radical ([CH2]c1ccccc1)	343.9
O-S	O=[S](=O)O + [O]CCc1ccccc1	363.1
C-H	O=S(=O)(O)OC[CH]c1ccccc1 + hydrogen atom ([H])	377.6
C-O	[O]S(=O)(=O)O + [CH2]Cc1ccccc1	390.4
O-S	O=[S](=O)OCCc1ccccc1 + hydroxyl radical ([OH])	392.6
C-H	O=S(=O)(O)O[CH]Cc1ccccc1 + hydrogen atom ([H])	418.7
C-C	[CH2]COS(=O)(=O)O + phenyl radical ([c]1ccccc1)	442.6
O-H	[O]S(=O)(=O)OCCc1ccccc1 + hydrogen atom ([H])	464.1
C-H	O=S(=O)(O)OCCc1[c]cccc1 + hydrogen atom ([H])	472.1
C-H	O=S(=O)(O)OCCc1c[c]ccc1 + hydrogen atom ([H])	473.0
C-H	O=S(=O)(O)OCCc1cc[c]cc1 + hydrogen atom ([H])	474.2